Computed proton affinities (gas phase, 298.15 K, ±0.5 kcal/mol)

**Cc1cc(C2CCC2)no1**

| ion formed | atom | proton affinity (kcal/mol) |
| --- | --- | --- |
| Cc1cc(C2CCC2)[nH+]o1 | N | 216.7 |

**Cc1cc(N(C)C)no1**

| ion formed | atom | proton affinity (kcal/mol) |
| --- | --- | --- |
| Cc1cc(N(C)C)[nH+]o1 | N | 224.5 |
| Cc1cc([NH+](C)C)no1 | N | 216.2 |

**Cc1ccc(-c2ccno2)cc1**

| ion formed | atom | proton affinity (kcal/mol) |
| --- | --- | --- |
| Cc1ccc(-c2cc[nH+]o2)cc1 | N | 213.3 |

**Cc1ccc(-c2ccon2)cc1**

| ion formed | atom | proton affinity (kcal/mol) |
| --- | --- | --- |
| Cc1ccc(-c2cco[nH+]2)cc1 | N | 213.6 |

**Cc1ccno1**

| ion formed | atom | proton affinity (kcal/mol) |
| --- | --- | --- |
| Cc1cc[nH+]o1 | N | 207.8 |

**ClCc1cc(-c2ccncc2)no1**

| ion formed | atom | proton affinity (kcal/mol) |
| --- | --- | --- |
| ClCc1cc(-c2cc[nH+]cc2)no1 | N | 224.1 |
| ClCc1cc(-c2ccncc2)[nH+]o1 | N | 205.0 |